**Conformers (computed, isolated molecules, atoms numbered as in the SMILES, hydrogens last, ±0.4 kJ/mol)**

O[C@@H](c1cn[nH]c1)c1ncccc1/C=N/[C@@H]1CCCCCCS1:

| conformer | shape | energy above the lowest (kJ/mol) |
| --- | --- | --- |
| 1 | H24-O1-C2-C3 -65°; O1-C2-C3-C4 141°; O1-C2-C8-N9 121°; C12-C13-C14-N15 -155°; C14-N15-C16-C17 168°; hydrogen bond O1-H···N15 1.83 Å | 0.0 |
| 2 | H24-O1-C2-C3 -88°; O1-C2-C3-C4 -55°; O1-C2-C8-N9 -29°; C12-C13-C14-N15 -165°; C14-N15-C16-C17 -112°; hydrogen bond O1-H···N9 2.07 Å | 0.3 |
| 3 | H24-O1-C2-C3 -101°; O1-C2-C3-C4 -37°; O1-C2-C8-N9 -19°; C12-C13-C14-N15 -12°; C14-N15-C16-C17 -122°; hydrogen bond O1-H···N9 1.99 Å | 4.6 |
| 4 | H24-O1-C2-C3 -70°; O1-C2-C3-C4 -153°; O1-C2-C8-N9 129°; C12-C13-C14-N15 -162°; C14-N15-C16-C17 -104°; hydrogen bond O1-H···N15 1.76 Å | 7.5 |
| 5 | H24-O1-C2-C3 -93°; O1-C2-C3-C4 69°; O1-C2-C8-N9 -25°; C12-C13-C14-N15 167°; C14-N15-C16-C17 -139°; hydrogen bond O1-H···N9 2.01 Å | 9.7 |

O[C@@H](c1cn[nH]c1)c1ncccc1/C=N/[C@H]1CCCCCCS1:

| conformer | shape | energy above the lowest (kJ/mol) |
| --- | --- | --- |
| 1 | H24-O1-C2-C3 -91°; O1-C2-C3-C4 171°; O1-C2-C8-N9 -29°; C12-C13-C14-N15 -172°; C14-N15-C16-C17 127°; hydrogen bond O1-H···N9 2.01 Å | 0.0 |
| 2 | H24-O1-C2-C3 -61°; O1-C2-C3-C4 144°; O1-C2-C8-N9 119°; C12-C13-C14-N15 -163°; C14-N15-C16-C17 113°; hydrogen bond O1-H···N15 1.85 Å | 0.6 |
| 3 | H24-O1-C2-C3 -59°; O1-C2-C3-C4 146°; O1-C2-C8-N9 117°; C12-C13-C14-N15 -161°; C14-N15-C16-C17 117°; hydrogen bond O1-H···N15 1.89 Å | 7.7 |
| 4 | H24-O1-C2-C3 -92°; O1-C2-C3-C4 12°; O1-C2-C8-N9 -29°; C12-C13-C14-N15 -178°; C14-N15-C16-C17 119°; hydrogen bond O1-H···N9 2.00 Å | 8.6 |
| 5 | H24-O1-C2-C3 -111°; O1-C2-C3-C4 96°; O1-C2-C8-N9 -11°; C12-C13-C14-N15 -5°; C14-N15-C16-C17 122°; hydrogen bond O1-H···N9 1.93 Å | 11.0 |